# Bond dissociation enthalpies (calculated, gas phase, 298.15 K, ±1.8 kJ/mol)

## Clc1ncc(Br)nn1

bond: radicals formed, bond dissociation enthalpy (kJ/mol)
C-H: Clc1n[c]c(Br)nn1 + [H], 449
C-Cl: [Cl] + Brc1cn[c]nn1, 391
C-Br: Clc1nc[c]nn1 + [Br], 325

## Clc1ncc2c(n1)NCC2

C-H: Clc1n[c]c2c(n1)NCC2 + [H], 452
N-H: Clc1ncc2c(n1)[N]CC2 + [H], 398
C-Cl: [Cl] + [c]1ncc2c(n1)NCC2, 392
C-H: Clc1ncc2c(n1)N[CH]C2 + [H], 382
C-H: Clc1ncc2c(n1)NC[CH]2 + [H], 355

## Clc1nccnn1

C-H: Clc1nc[c]nn1 + [H], 462
C-H: Clc1n[c]cnn1 + [H], 444
C-Cl: [Cl] + [c]1nccnn1, 390

## Clc1ncn[nH]1

C-H: Clc1n[c]n[nH]1 + [H], 499
N-H: ClC1=NC=N[N]1 + [H], 438
C-Cl: [Cl] + [c]1ncn[nH]1, 416

## Clc1ncncn1

C-H: Clc1n[c]ncn1 + [H], 456
C-Cl: [Cl] + [c]1ncncn1, 388

## Clc1ncno1

C-H: Clc1n[c]no1 + [H], 498
C-Cl: [Cl] + [c]1ncno1, 415

## Clc1nnc(CSC23NCCC2CNCS3)[nH]1

C-C: Clc1nn[c][nH]1 + [CH2]SC12NCCC1CNCS2, 450
C-Cl: [Cl] + [c]1nnc(CSC23NCCC2CNCS3)[nH]1, 418
C-H: Clc1nnc(CSC23NC[CH]C2CNCS3)[nH]1 + [H], 412
N-H: ClC1=NN=C(CSC23NCCC2CNCS3)[N]1 + [H], 411
N-H: Clc1nnc(CSC23NCCC2C[N]CS3)[nH]1 + [H], 407
C-H: Clc1nnc(CSC23NCCC2[CH]NCS3)[nH]1 + [H], 388
C-H: Clc1nnc(CSC23NCC[C]2CNCS3)[nH]1 + [H], 387
C-H: Clc1nnc(CSC23N[CH]CC2CNCS3)[nH]1 + [H], 387
N-H: Clc1nnc(CSC23[N]CCC2CNCS3)[nH]1 + [H], 385
C-H: Clc1nnc(CSC23NCCC2CN[CH]S3)[nH]1 + [H], 373
C-H: Clc1nnc([CH]SC23NCCC2CNCS3)[nH]1 + [H], 364
C-S: [S]Cc1nnc(Cl)[nH]1 + C1CC2CNCS[C]2N1, 287
C-S: [CH2]c1nnc(Cl)[nH]1 + [S]C12NCCC1CNCS2, 262

## Clc1nnc[nH]1

C-H: Clc1nn[c][nH]1 + [H], 496
C-Cl: [Cl] + [c]1nnc[nH]1, 415
N-H: ClC1=NN=C[N]1 + [H], 413